## Proton affinities of N#CCCC(=O)C=CC=O (computed, gas phase, 298.15 K, from a machine-learned potential, ±2 kJ/mol)

ion formed,atom,proton affinity (kJ/mol)
N#CCCC(=[OH+])C=CC=O,O,832
[NH+]#CCCC(=O)C=CC=O,N,804